Enthalpies of isomers (computed, gas phase, 298.15 K)

C16H29N3OS (±0.013 eV):

{"isomer": "CC(C)[C@H](CC(C)(C)c1nnsn1)[C@H]1O[C@H](C)CC[C@@H]1C", "relative_enthalpy_ev": 0.235}
{"isomer": "CC(C)[C@H](CC(C)(C)c1nnsn1)[C@H]1O[C@@H](C)CC[C@H]1C", "relative_enthalpy_ev": 0.107}
{"isomer": "CC(C)[C@H](CC(C)(C)c1nnsn1)[C@@H]1O[C@H](C)CC[C@H]1C", "relative_enthalpy_ev": 0.000}

C10H9NO2S (±0.03 eV):

{"isomer": "COc1c(C#N)cc(SC)cc1C=O", "relative_enthalpy_ev": 1.572}
{"isomer": "CSc1cccc(C(=O)OCC#N)c1", "relative_enthalpy_ev": 0.718}
{"isomer": "COC(=O)c1c[nH]c2cc(S)ccc12", "relative_enthalpy_ev": 0.000}

C8H9NO3 (±0.01 eV):

{"isomer": "N#CC[C@H]1CC[C@@H](C(=O)O)C1=O", "relative_enthalpy_ev": 0.017}
{"isomer": "N#CC[C@H]1CC[C@H](C(=O)O)C1=O", "relative_enthalpy_ev": 0.000}

C7H12N2 (±0.008 eV):

{"isomer": "CC/C(CCC#N)=N/C", "relative_enthalpy_ev": 0.087}
{"isomer": "CC/C(CCC#N)=N\\C", "relative_enthalpy_ev": 0.000}

C7H10O5 (±0.02 eV):

{"isomer": "COC(=O)CCC(=O)C(=O)OC", "relative_enthalpy_ev": 0.788}
{"isomer": "O=C(O)CC(=O)CC(=O)CCO", "relative_enthalpy_ev": 0.516}
{"isomer": "C[C@H](CC=O)OC(=O)CC(=O)O", "relative_enthalpy_ev": 0.199}
{"isomer": "COC(=O)[C@H](CC(C)=O)C(=O)O", "relative_enthalpy_ev": 0.000}

C8H16ClNO (±0.009 eV):

{"isomer": "CN(C)[C@H]1CCO[C@@H](Cl)CC1", "relative_enthalpy_ev": 0.076}
{"isomer": "CN(C)[C@H]1CCO[C@H](Cl)CC1", "relative_enthalpy_ev": 0.000}